Bonds broken and formed, calculated (isolated molecules, 298.15 K, bond dissociation enthalpies in kJ/mol, ±2 kJ/mol):

CC(=O)CC(=O)OCC(N)=O + chloromethane (CCl) -> CNC(=O)COC(=O)CC(C)=O + hydrogen chloride (Cl): ΔH -10.4 kJ/mol
  broken: N-H in CC(=O)CC(=O)OCC(N)=O 484.7, C-Cl in chloromethane (CCl) 349.7
  formed: N-C in CNC(=O)COC(=O)CC(C)=O 413.7, H-Cl in hydrogen chloride (Cl) 431.1